**Enthalpies of isomers of C7H12O4, computed (isolated molecules, 298.15 K, from a machine-learned potential, ±0.9 kJ/mol)**

isomer,ΔH relative to the lowest isomer listed (kJ/mol)
COC(=O)[C@H]1C[C@H](OC)CO1,4.8
COC(=O)[C@H]1C[C@@H](OC)CO1,0.0